Computed electron affinities of radicals (isolated molecules, 298.15 K, machine-learned potential, ±0.02 eV):

radical: anion | electron affinity (eV)
COC(=O)[CH]C(O)[Si](C)(C)C: COC(=O)[CH-]C(O)[Si](C)(C)C | 1.898
COC(=O)CC([O])[Si](C)(C)C: COC(=O)CC([O-])[Si](C)(C)C | 1.885
COC(=O)[CH]C(O)c1ccc(C)cc1: COC(=O)[CH-]C(O)c1ccc(C)cc1 | 2.152
COC(=O)CC([O])c1ccc(C)cc1: COC(=O)CC([O-])c1ccc(C)cc1 | 2.541
COC(=O)[CH]CO: COC(=O)[CH-]CO | 1.937
COC(=O)CC[O]: COC(=O)CC[O-] | 2.183